Calculated conformers (isolated molecules, atoms numbered as in the SMILES, hydrogens last, ±0.1 kcal/mol)

CN(C)[C@H]1C[C@H]([N+](=O)[O-])[C@H](Br)CS1:

conformer	shape	energy above the lowest (kcal/mol)
1	C1-N2-C4-C5 -67°; C5-C6-N7-O8 -77°; N2 on C4 equatorial; N7 on C6 axial; Br11 on C10 equatorial	0.00
2	C1-N2-C4-C5 175°; C5-C6-N7-O8 -2°; N2 on C4 axial; N7 on C6 equatorial; Br11 on C10 axial	0.26
3	C1-N2-C4-C5 80°; C5-C6-N7-O8 -77°; N2 on C4 equatorial; N7 on C6 axial; Br11 on C10 equatorial	2.50
4	C1-N2-C4-C5 -75°; C5-C6-N7-O8 -5°; N2 on C4 axial; N7 on C6 equatorial; Br11 on C10 axial	2.83
5	C1-N2-C4-C5 58°; C5-C6-N7-O8 -63°	4.16

CN(C)[C@H]1C[C@@H]([N+](=O)[O-])[C@H](Br)CS1:

conformer	shape	energy above the lowest (kcal/mol)
1	C1-N2-C4-C5 168°; C5-C6-N7-O8 -104°; N2 on C4 equatorial; N7 on C6 equatorial; Br11 on C10 equatorial	0.00
2	C1-N2-C4-C5 79°; C5-C6-N7-O8 -101°; N2 on C4 equatorial; N7 on C6 equatorial; Br11 on C10 equatorial	2.37
3	C1-N2-C4-C5 47°; C5-C6-N7-O8 -98°; N2 on C4 equatorial; N7 on C6 equatorial; Br11 on C10 equatorial	2.95
4	C1-N2-C4-C5 163°; C5-C6-N7-O8 -96°	3.57
5	C1-N2-C4-C5 175°; C5-C6-N7-O8 78°	5.95

CN(C)[C@H]1C[C@@H]([N+](=O)[O-])[C@@H](Br)CS1:

conformer	shape	energy above the lowest (kcal/mol)
1	C1-N2-C4-C5 168°; C5-C6-N7-O8 -174°; N2 on C4 equatorial; N7 on C6 equatorial; Br11 on C10 axial	0.00
2	C1-N2-C4-C5 -71°; C5-C6-N7-O8 -170°	1.83
3	C1-N2-C4-C5 65°; C5-C6-N7-O8 119°; N2 on C4 axial; N7 on C6 axial; Br11 on C10 equatorial	1.99
4	C1-N2-C4-C5 -48°; C5-C6-N7-O8 -176°; N2 on C4 equatorial; N7 on C6 equatorial; Br11 on C10 axial	2.16
5	C1-N2-C4-C5 168°; C5-C6-N7-O8 -175°; N2 on C4 equatorial; N7 on C6 equatorial; Br11 on C10 axial	3.19

CN(C)[C@H]1C[C@]1(O)Cl:

conformer	shape	energy above the lowest (kcal/mol)
1	C1-N2-C4-C5 74°; C5-C6-O7-H18 67°; hydrogen bond O7-H···N2 2.09 Å	0.00
2	C1-N2-C4-C5 -145°; C5-C6-O7-H18 -75°	4.10
3	C1-N2-C4-C5 -145°; C5-C6-O7-H18 151°	4.31

18
CN(C)[C@H]1C[C@]1(O)Cl conformer 1, 0.00 kcal/mol
C -0.7395 1.6818 -0.4420
N 0.0627 0.6601 0.2143
C 0.0387 0.8281 1.6630
C -0.3632 -0.6636 -0.1296
C -0.0350 -1.1936 -1.5163
C 0.7501 -1.6417 -0.3285
O 2.0406 -1.1901 -0.1601
Cl 0.5496 -3.2806 0.2481
H -0.7025 1.5399 -1.5193
H -0.3367 2.6647 -0.2039
H -1.7891 1.6492 -0.1206
H 0.6539 0.0600 2.1283
H -0.9800 0.7507 2.0663
H 0.4399 1.8062 1.9215
H -1.2797 -1.0300 0.3288
H -0.7415 -1.8739 -1.9653
H 0.4905 -0.5288 -2.1869
H 1.9413 -0.2382 0.0024

18
CN(C)[C@H]1C[C@]1(O)Cl conformer 2, 4.10 kcal/mol
C -0.1427 0.1852 -1.9687
N -0.7165 -0.3645 -0.7501
C -0.2035 -1.6882 -0.4521
C -0.7002 0.6057 0.2984
C -0.4846 0.2605 1.7585
C 0.5385 1.0615 1.0144
O 1.7327 0.4813 0.6573
Cl 0.6758 2.7799 1.4240
H -0.6166 1.1407 -2.1901
H -0.3391 -0.4945 -2.7964
H 0.9392 0.3453 -1.8902
H -0.3857 -2.3187 -1.3209
H -0.7484 -2.1180 0.3853
H 0.8699 -1.7073 -0.2309
H -1.4093 1.4073 0.1302
H -1.1054 0.7576 2.4870
H -0.1866 -0.7490 2.0004
H 2.2825 0.4153 1.4437

18
CN(C)[C@H]1C[C@]1(O)Cl conformer 3, 4.31 kcal/mol
C -0.2993 1.7745 0.6497
N 0.3680 0.5016 0.8409
C -0.4003 -0.4124 1.6646
C 0.9052 0.0047 -0.3868
C 0.9524 -1.4700 -0.7322
C 0.0707 -0.5636 -1.5121
O -1.2832 -0.7586 -1.3616
Cl 0.5564 -0.1597 -3.1681
H 0.3454 2.4404 0.0781
H -0.4953 2.2322 1.6184
H -1.2587 1.6863 0.1183
H -0.6468 0.1018 2.5924
H 0.2050 -1.2788 1.9194
H -1.3323 -0.7546 1.1996
H 1.7579 0.5784 -0.7296
H 1.8478 -1.8467 -1.1998
H 0.4300 -2.1594 -0.0862
H -1.7228 0.0841 -1.5050

CN(C)[C@H]1C[C@@]1(O)Cl:

conformer	shape	energy above the lowest (kcal/mol)
1	C1-N2-C4-C5 -155°; C5-C6-O7-H18 78°	0.00
2	C1-N2-C4-C5 -145°; C5-C6-O7-H18 -151°	3.87
3	C1-N2-C4-C5 -5°; C5-C6-O7-H18 -152°	5.28

18
CN(C)[C@H]1C[C@@]1(O)Cl conformer 1, 0.00 kcal/mol
C -0.1366 -0.3000 -1.9103
N -0.2553 -0.6812 -0.5121
C -1.5323 -1.3222 -0.2514
C -0.0773 0.4503 0.3331
C 0.4078 0.2044 1.7514
C 1.2907 0.8682 0.7442
O 1.4940 2.2285 0.8137
Cl 2.6887 -0.0259 0.1522
H 0.8346 0.1590 -2.0795
H -0.9211 0.4085 -2.2151
H -0.2151 -1.1896 -2.5328
H -2.3853 -0.6656 -0.4792
H -1.6170 -2.2182 -0.8637
H -1.5893 -1.6103 0.7966
H -0.7595 1.2919 0.1983
H 0.6329 -0.8224 1.9956
H 0.0139 0.8252 2.5419
H 2.1263 2.3995 1.5172

18
CN(C)[C@H]1C[C@@]1(O)Cl conformer 2, 3.87 kcal/mol
C -0.4501 -0.8445 1.6927
N -0.6702 -0.7735 0.2593
C -1.8754 -0.0525 -0.0986
C 0.5323 -0.4882 -0.4517
C 0.5810 0.3511 -1.7127
C 1.2898 0.8227 -0.4954
O 2.6648 0.8080 -0.5507
Cl 0.6316 2.2301 0.3529
H 0.3982 -1.4989 1.8926
H -0.2492 0.1332 2.1468
H -1.3292 -1.2750 2.1700
H -2.7078 -0.5101 0.4340
H -1.8551 1.0144 0.1530
H -2.0677 -0.1598 -1.1635
H 1.2218 -1.3266 -0.4511
H -0.3092 0.8935 -1.9891
H 1.1940 0.0008 -2.5291
H 3.0004 0.6752 0.3405

18
CN(C)[C@H]1C[C@@]1(O)Cl conformer 3, 5.28 kcal/mol
C 0.0744 -1.5624 -0.8336
N 0.5367 -0.1872 -0.7536
C 0.3456 0.4672 -2.0398
C -0.0500 0.5976 0.2968
C -1.1644 0.1281 1.2388
C 0.2003 0.4121 1.7596
O 0.3149 1.5278 2.5610
Cl 1.2117 -0.9340 2.2944
H -0.9927 -1.6300 -1.0907
H 0.2455 -2.0819 0.1044
H 0.6460 -2.0704 -1.6078
H -0.7131 0.5265 -2.3317
H 0.7559 1.4746 -2.0083
H 0.8792 -0.0941 -2.8044
H -0.1060 1.6473 0.0402
H -1.9422 0.8272 1.5081
H -1.4550 -0.9092 1.1870
H 1.2135 1.8609 2.4795

CN(C)[C@H]1C[C@H]1C[C@]12CCC[C@@H]1C(/C=N\O)(/C=N\O)NCS2:

conformer	shape	energy above the lowest (kcal/mol)
1	C1-N2-C4-C5 -156°; C5-C6-C7-C8 -77°; C6-C7-C8-C9 -47°; C12-C13-C14-N15 174°; C14-N15-O16-H43 179°; C7 on C8 axial; C9 on C8 equatorial; C11 on C12 equatorial; C14 on C13 equatorial; C17 on C13 axial; hydrogen bond N20-H···O16 2.14 Å	0.00
2	C1-N2-C4-C5 80°; C5-C6-C7-C8 -83°; C6-C7-C8-C9 -54°; C12-C13-C14-N15 82°; C14-N15-O16-H43 177°; hydrogen bond N20-H···O19 2.09 Å	0.47
3	C1-N2-C4-C5 -157°; C5-C6-C7-C8 -78°; C6-C7-C8-C9 62°; C12-C13-C14-N15 175°; C14-N15-O16-H43 179°; C7 on C8 axial; C9 on C8 equatorial; C11 on C12 equatorial; C14 on C13 equatorial; C17 on C13 axial; hydrogen bond N20-H···O16 2.15 Å	2.47
4	C1-N2-C4-C5 -157°; C5-C6-C7-C8 -85°; C6-C7-C8-C9 -57°; C12-C13-C14-N15 -178°; C14-N15-O16-H43 -178°; hydrogen bond N20-H···O16 2.16 Å	2.71
5	C1-N2-C4-C5 -158°; C5-C6-C7-C8 -85°; C6-C7-C8-C9 55°; C12-C13-C14-N15 158°; C14-N15-O16-H43 -20°; hydrogen bond O16-H···N20 1.81 Å	4.47